Computed acidities (isolated molecules, 298.15 K, ±2 kJ/mol):

CC(C)c1ccc(N)[nH]1:

ion formed,atom,deprotonation enthalpy (kJ/mol)
CC(C)c1ccc(N)[n-]1,N,1488
CC(C)c1ccc([NH-])[nH]1,N,1548

CC(C)c1ccc(OC(F)(F)F)[nH]1:

ion formed,atom,deprotonation enthalpy (kJ/mol)
CC(C)c1ccc(OC(F)(F)F)[n-]1,N,1430

CC(C)c1ccc(P(C)C)[nH]1:

ion formed,atom,deprotonation enthalpy (kJ/mol)
CC(C)c1ccc(P(C)C)[n-]1,N,1472

CC(C)c1ccc(S(C)(=O)=O)[nH]1:

ion formed,atom,deprotonation enthalpy (kJ/mol)
CC(C)c1ccc(S(C)(=O)=O)[n-]1,N,1412
[CH2-]S(=O)(=O)c1ccc(C(C)C)[nH]1,C,1526

CC(C)c1ccc([SiH3])[nH]1:

ion formed,atom,deprotonation enthalpy (kJ/mol)
CC(C)c1ccc([SiH3])[n-]1,N,1463

CC(C)c1ccc([Si](C)(C)C)[nH]1:

ion formed,atom,deprotonation enthalpy (kJ/mol)
CC(C)c1ccc([Si](C)(C)C)[n-]1,N,1475

CC(C)c1ccc[nH]1:

ion formed,atom,deprotonation enthalpy (kJ/mol)
CC(C)c1ccc[n-]1,N,1493

CCc1ccc(Br)[nH]1:

ion formed,atom,deprotonation enthalpy (kJ/mol)
CCc1ccc(Br)[n-]1,N,1447